Computed geometry and vibrations (isolated molecules, Å, at the energy minimum)

CC[C@@H]1C(=O)NC(=O)[C@H]1C(F)F, C7H9F2NO2:

Frequencies (harmonic, cm-1): 37, 77, 104, 132, 136, 154, 193, 252, 302, 322, 365, 446, 526, 579, 584, 630, 666, 675, 717, 754, 796, 892, 931, 942, 977, 1042, 1084, 1122, 1136, 1157, 1176, 1206, 1250, 1266, 1296, 1324, 1354, 1377, 1385, 1386, 1405, 1420, 1428, 1499, 1509, 1513, 1803, 1847, 3031, 3044, 3074, 3083, 3094, 3122, 3126, 3127, 3621
Zero-point energy: 4.432 eV
Entropy at 298.15 K (vibrations below 60 cm^-1 counted as 60): 441.0 J/(mol K)
Rotational constants (GHz): 1.000, 0.947, 0.622

21
CC[C@@H]1C(=O)NC(=O)[C@H]1C(F)F
H 0.62 2.63 -1.32
C -1.08 -1.06 0.79
C 1.36 -1.32 0.29
H -0.87 -0.73 1.81
H 3.24 -0.55 0.88
H -2.44 0.55 0.29
O 1.55 -2.50 0.37
H -0.15 -0.93 -1.15
H -2.66 -0.90 -0.68
H -0.22 1.40 0.67
H -1.09 -2.15 0.81
C -2.43 -0.53 0.32
C 0.07 -0.63 -0.12
H -3.22 -0.86 0.99
C 1.85 0.95 0.41
N 2.30 -0.34 0.58
F -1.01 1.58 -1.79
F 1.01 0.96 -2.32
C 0.40 0.87 -0.05
O 2.49 1.96 0.59
C 0.28 1.60 -1.37

CC[C@@H]1C(=O)NC(=O)[C@H]1C(N)=O, C7H10N2O3:

Frequencies (harmonic, cm-1): 47, 60, 100, 138, 150, 176, 224, 254, 318, 363, 391, 434, 490, 527, 582, 594, 629, 643, 660, 675, 702, 745, 800, 894, 920, 946, 983, 1035, 1092, 1125, 1148, 1167, 1197, 1223, 1259, 1290, 1302, 1344, 1370, 1378, 1384, 1392, 1428, 1496, 1507, 1511, 1634, 1771, 1791, 1840, 3027, 3044, 3049, 3066, 3092, 3118, 3130, 3546, 3618, 3696
Zero-point energy: 4.805 eV
Entropy at 298.15 K (vibrations below 60 cm^-1 counted as 60): 442.3 J/(mol K)
Rotational constants (GHz): 1.111, 0.928, 0.583

22
CC[C@@H]1C(=O)NC(=O)[C@H]1C(N)=O
H -1.03 -1.65 -1.58
N 0.92 2.14 0.72
H -1.05 0.85 -1.91
H -1.21 0.05 1.02
H -2.44 -1.52 -0.54
H 2.91 -1.15 0.76
H 0.94 -0.32 -0.98
O 2.87 0.93 0.59
H -2.48 0.98 -0.90
N 2.17 -1.81 0.93
C -1.57 0.39 -1.06
H 2.35 -2.61 1.51
O -0.06 -2.00 1.29
C -1.92 -1.05 -1.38
H 1.33 3.02 0.99
C 0.89 -1.39 0.85
C 1.66 1.01 0.49
O -1.27 2.85 0.66
H -2.56 -1.11 -2.26
C 0.70 -0.09 0.06
C -0.70 0.52 0.18
C -0.46 1.97 0.54

CC[C@@H]1C(=O)NC(=O)[C@H]1[C@@H]1CO1, C8H11NO3:

Frequencies (harmonic, cm-1): 37, 85, 95, 136, 142, 158, 200, 249, 287, 354, 409, 461, 539, 552, 620, 631, 660, 681, 750, 779, 812, 874, 901, 917, 931, 988, 997, 1076, 1099, 1112, 1117, 1165, 1177, 1179, 1207, 1242, 1264, 1292, 1303, 1345, 1356, 1374, 1377, 1398, 1426, 1438, 1489, 1510, 1516, 1538, 1800, 1843, 3040, 3044, 3057, 3063, 3092, 3114, 3116, 3124, 3155, 3210, 3623
Zero-point energy: 5.116 eV
Entropy at 298.15 K (vibrations below 60 cm^-1 counted as 60): 438.6 J/(mol K)
Rotational constants (GHz): 1.184, 0.841, 0.655

23
CC[C@@H]1C(=O)NC(=O)[C@H]1[C@@H]1CO1
H 0.11 0.19 -1.55
C -0.95 -2.24 -1.41
O 0.66 2.80 -0.69
O -2.73 0.61 1.44
C 0.01 1.86 -0.29
H 0.08 -2.07 -1.71
H 2.39 0.61 -0.88
C 1.76 0.06 -0.17
H -1.34 -3.23 -1.59
H 1.93 -1.00 -0.35
C 2.18 0.43 1.25
O -1.85 -1.17 -1.73
H 2.04 1.49 1.43
N -1.16 1.96 0.44
H -2.36 -1.82 0.21
C -1.53 -1.42 -0.36
C -0.75 -0.34 0.34
H -1.60 2.85 0.65
H 3.23 0.20 1.41
H -0.32 -0.78 1.24
C -1.70 0.75 0.83
H 1.61 -0.12 2.00
C 0.30 0.38 -0.49

CC[C@@H]1C(=O)NC(=O)[C@@H]1CC(=O)O, C8H11NO4:

Frequencies (harmonic, cm-1): 40, 47, 96, 119, 129, 172, 179, 218, 258, 271, 317, 385, 428, 504, 516, 560, 607, 620, 640, 658, 670, 713, 764, 791, 818, 862, 898, 945, 971, 1020, 1059, 1095, 1130, 1170, 1187, 1213, 1223, 1271, 1280, 1313, 1325, 1343, 1351, 1370, 1379, 1396, 1421, 1433, 1459, 1505, 1509, 1518, 1799, 1815, 1844, 3020, 3036, 3066, 3069, 3083, 3094, 3114, 3118, 3122, 3626, 3768
Zero-point energy: 5.253 eV
Entropy at 298.15 K (vibrations below 60 cm^-1 counted as 60): 461.4 J/(mol K)
Rotational constants (GHz): 0.902, 0.801, 0.583

24
CC[C@@H]1C(=O)NC(=O)[C@@H]1CC(=O)O
N 2.34 1.02 0.01
H 0.51 0.34 -2.06
H 3.26 1.17 0.37
H -1.90 0.38 0.61
C -0.98 0.84 0.98
H -1.28 1.77 1.47
C -0.41 -0.06 2.05
H 0.43 -2.08 -1.44
O -1.32 -0.32 3.01
H -1.34 -1.06 -2.84
O 0.71 -0.50 2.07
H -2.22 -0.53 -1.41
C -0.24 -1.34 -1.00
C -0.01 1.15 -0.14
H -0.87 -0.88 3.66
H -2.06 -2.25 -1.75
H -0.42 -1.65 0.02
O 2.73 -1.02 -0.97
C -1.54 -1.29 -1.79
C 1.98 -0.13 -0.67
O 1.32 2.74 1.16
C 0.50 -0.01 -1.02
C 1.26 1.77 0.44
H -0.48 1.92 -0.76

CC[C@@H]1C(=O)NC(=O)[C@@H]1O, C6H9NO3:

Frequencies (harmonic, cm-1): 67, 125, 142, 195, 210, 240, 291, 346, 374, 412, 496, 550, 632, 641, 657, 720, 776, 800, 814, 906, 919, 994, 1071, 1109, 1132, 1170, 1210, 1239, 1266, 1317, 1338, 1350, 1367, 1381, 1402, 1418, 1425, 1488, 1510, 1519, 1804, 1849, 2996, 3042, 3063, 3104, 3105, 3123, 3130, 3618, 3779
Zero-point energy: 4.193 eV
Entropy at 298.15 K (vibrations below 60 cm^-1 counted as 60): 397.3 J/(mol K)
Rotational constants (GHz): 1.736, 1.381, 1.017

19
CC[C@@H]1C(=O)NC(=O)[C@@H]1O
H 0.54 1.23 -1.80
H -0.99 -1.92 -1.09
H 1.44 -2.01 -1.15
O 0.78 -2.46 1.11
H 1.82 0.50 0.24
H -0.92 -0.96 2.51
H 1.89 2.24 0.00
H 0.83 1.58 1.23
H -1.71 0.30 -1.29
C -1.41 0.21 0.82
C 1.23 1.41 0.23
H -0.47 2.26 -0.79
C -0.87 0.18 -0.60
O 0.92 -1.26 -1.48
N -0.83 -0.85 1.52
O -2.15 1.02 1.31
C 0.11 1.34 -0.81
C -0.24 -1.21 -0.71
C 0.01 -1.62 0.74

CC[C@@H]1C(=O)NC(=O)[C@H]1S, C6H9NO2S:

Frequencies (harmonic, cm-1): 26, 102, 130, 147, 191, 198, 251, 271, 315, 372, 441, 535, 596, 625, 660, 664, 729, 783, 849, 868, 891, 953, 977, 1027, 1089, 1132, 1163, 1201, 1214, 1260, 1293, 1308, 1344, 1368, 1378, 1386, 1426, 1498, 1510, 1513, 1803, 1845, 2696, 3032, 3039, 3046, 3066, 3093, 3115, 3125, 3618
Zero-point energy: 4.039 eV
Entropy at 298.15 K (vibrations below 60 cm^-1 counted as 60): 416.9 J/(mol K)
Rotational constants (GHz): 1.257, 1.147, 0.677

19
CC[C@@H]1C(=O)NC(=O)[C@H]1S
C 0.57 2.05 -0.41
C -0.06 0.97 0.45
S -1.62 1.55 1.18
H -1.14 2.74 1.55
O 0.62 -0.53 -2.73
C -0.26 -0.24 -0.47
H -0.45 -1.29 2.11
H -1.56 -2.17 1.06
H -1.32 -0.34 -0.72
C 0.27 -1.56 0.07
H 0.65 0.74 1.25
N 0.85 1.48 -1.64
O 0.80 3.19 -0.10
C 0.44 0.16 -1.76
C -0.51 -2.02 1.30
H 1.30 1.98 -2.38
H -0.11 -2.97 1.67
H 0.21 -2.30 -0.72
H 1.33 -1.44 0.32